Electron affinities of radicals (calculated, isolated molecules, 298.15 K, ±2 kJ/mol)

| radical | anion | electron affinity (kJ/mol) |
| --- | --- | --- |
| C=CC=CC=CB([O])O | C=CC=CC=CB([O-])O | 316 |
| CSC(C)(C)C[O] | CSC(C)(C)C[O-] | 210 |
| C=C[N]C(C=C)C(=O)O | C=C[N-]C(C=C)C(=O)O | 232 |
| C=CN[C](C=C)C(=O)O | C=CN[C-](C=C)C(=O)O | 160 |
| [O]B(O)c1nnc(F)o1 | [O-]B(O)c1nnc(F)o1 | 384 |
| [O]CCCCO | [O-]CCCCO | 259 |
| O=C[CH]OCC=O | O=C[CH-]OCC=O | 188 |